Enthalpies of isomers (calculated, isolated molecules, 298.15 K, ±0.012 eV)

C6H12O2:

isomer,enthalpy above the lowest of these (eV)
CCO[C@H]1C[C@H]1CO,0.000
CCO[C@H]1C[C@@H]1CO,0.039

C12H14N2:

isomer,enthalpy above the lowest of these (eV)
C(=C/c1ccncc1)/C=N/C1CCC1,0.130
C(=C\c1ccncc1)/C=N/C1CCC1,0.000
C(/C=C/c1ccncc1)=N/C1CCC1,0.159
C(=C/c1ccncc1)/C=N\C1CCC1,0.292

C14H22F3NO4S:

isomer,enthalpy above the lowest of these (eV)
O=C(O)N1CSC[C@H]2CCCC[C@H](OC(F)(F)F)[C@]2(CCO)C1,0.091
O=C(O)N1CSC[C@H]2CCCC[C@@H](OC(F)(F)F)[C@]2(CCO)C1,0.199
O=C(O)N1CSC[C@H]2CCCC[C@H](OC(F)(F)F)[C@@]2(CCO)C1,0.168
O=C(O)N1CSC[C@H]2CCCC[C@@H](OC(F)(F)F)[C@@]2(CCO)C1,0.000

C16H25BN2O2S2:

isomer,enthalpy above the lowest of these (eV)
OB(O)c1cnccc1CCN1CSCC[C@H]2CCSCC[C@H]21,0.000
OB(O)c1cnccc1CCN1CSCC[C@H]2CCSCC[C@@H]21,0.112